Calculated positions (pm), relaxed molecules. Atoms in the order of the SMILES, hydrogens last

NC(=O)[C@H]1CC[C@@H]([N+](=O)[O-])CC1

24
NC(=O)[C@H]1CC[C@@H]([N+](=O)[O-])CC1
N -282.8 -24.5 -99.4
C -179.1 -95.4 -46.5
O -195.1 -171.1 47.3
C -43.5 -73.0 -112.9
C -7.4 75.4 -126.1
C 19.2 138.7 10.2
C 132.3 63.6 78.2
N 161.6 123.5 212.8
O 67.0 148.0 285.7
O 279.2 141.3 241.5
C 98.3 -83.5 97.2
C 66.5 -147.6 -37.7
H -273.7 25.0 -185.9
H -375.0 -46.1 -65.9
H -52.2 -115.4 -213.5
H -85.7 131.4 -177.4
H 82.2 83.5 -188.2
H -69.9 133.1 72.9
H 45.3 243.9 -1.0
H 225.5 74.8 23.2
H 11.8 -91.8 163.0
H 182.2 -134.9 144.3
H 36.8 -251.1 -22.0
H 156.3 -147.8 -100.0

Angles: N1–C2–O3 122°, N1–C2–C4 116°, O3–C2–C4 123°, C2–C4–C5 113°, C2–C4–C12 111°, C5–C4–C12 110°, C4–C5–C6 111°, C5–C6–C7 109°, C6–C7–N8 110°, C6–C7–C11 112°, N8–C7–C11 108°, C7–N8–O9 118°, C7–N8–O10 117°, O9–N8–O10 125°, C7–C11–C12 110°, C4–C12–C11 112°

C7 [C@@H]: H20, N8, C11 clockwise seen from C6

CC(=O)CCC(=O)/N=C\c1ccc(Cl)cc1

28
CC(=O)CCC(=O)/N=C\c1ccc(Cl)cc1
C 319.6 -131.2 -208.5
C 233.1 -24.3 -148.6
O 222.9 -8.8 -28.7
C 159.9 66.1 -245.7
C 28.2 115.9 -189.6
C -67.1 0.4 -167.3
O -36.6 -114.9 -189.1
N -196.6 38.4 -134.3
C -248.9 43.5 -18.6
C -190.7 16.7 113.8
C -276.2 29.3 223.7
C -230.8 7.9 352.9
C -97.5 -26.1 372.1
Cl -39.0 -52.5 532.5
C -10.3 -39.1 264.6
C -57.0 -18.2 135.8
H 254.1 -206.0 -253.5
H 381.1 -177.5 -132.0
H 381.8 -90.1 -288.0
H 226.2 150.4 -266.8
H 144.2 13.0 -339.5
H 43.0 166.4 -93.9
H -19.5 187.5 -256.6
H -353.6 73.5 -15.7
H -379.7 56.3 207.5
H -296.8 17.6 437.8
H 93.2 -65.2 281.3
H 13.2 -29.2 54.6

Angles: C1–C2–O3 122°, C1–C2–C4 117°, O3–C2–C4 121°, C2–C4–C5 112°, C4–C5–C6 111°, C5–C6–O7 123°, C5–C6–N8 114°, O7–C6–N8 122°, C6–N8–C9 128°, N8–C9–C10 130°, C9–C10–C11 117°, C9–C10–C16 124°, C11–C10–C16 119°, C10–C11–C12 121°, C11–C12–C13 119°, C12–C13–Cl14 119°, C12–C13–C15 121°, Cl14–C13–C15 119°, C13–C15–C16 120°, C10–C16–C15 120°

N8=C9 Z: C6 and C10 on the same side